Calculated conformers (gas phase, atoms numbered as in the SMILES, hydrogens last, machine-learned potential, ±0.004 eV)

CN(C)CC(=O)OCS(C)(=O)=O:

| conformer | shape | energy above the lowest (eV) |
| --- | --- | --- |
| 1 | C1-N2-C4-C5 -65°; N2-C4-C5-O6 -1°; C4-C5-O7-C8 175°; C5-O7-C8-S9 -75°; O7-C8-S9-C10 107° | 0.000 |
| 2 | C1-N2-C4-C5 -64°; N2-C4-C5-O6 -4°; C4-C5-O7-C8 179°; C5-O7-C8-S9 97°; O7-C8-S9-C10 -68° | 0.001 |
| 3 | C1-N2-C4-C5 69°; N2-C4-C5-O6 -157°; C4-C5-O7-C8 180°; C5-O7-C8-S9 77°; O7-C8-S9-C10 -104° | 0.013 |
| 4 | C1-N2-C4-C5 72°; N2-C4-C5-O6 -2°; C4-C5-O7-C8 179°; C5-O7-C8-S9 94°; O7-C8-S9-C10 -74° | 0.015 |

CC[C@H]1C(=O)OC[C@@H]1NC(C)=O:

| conformer | shape | energy above the lowest (eV) |
| --- | --- | --- |
| 1 | C1-C2-C3-C4 -64°; C7-C8-N9-C10 144°; C8-N9-C10-C11 175° | 0.000 |
| 2 | C1-C2-C3-C4 172°; C7-C8-N9-C10 74°; C8-N9-C10-C11 180° | 0.000 |
| 3 | C1-C2-C3-C4 178°; C7-C8-N9-C10 65°; C8-N9-C10-C11 173° | 0.003 |
| 4 | C1-C2-C3-C4 -63°; C7-C8-N9-C10 69°; C8-N9-C10-C11 178° | 0.006 |
| 5 | C1-C2-C3-C4 171°; C7-C8-N9-C10 171°; C8-N9-C10-C11 173° | 0.008 |

C=C[C@H](OC/C=C\C)S(C)(=O)=O:

| conformer | shape | energy above the lowest (eV) |
| --- | --- | --- |
| 1 | C1-C2-C3-O4 -4°; C2-C3-O4-C5 150°; C3-O4-C5-C6 -64°; O4-C5-C6-C7 113°; C2-C3-S9-C10 65° | 0.000 |
| 2 | C1-C2-C3-O4 -2°; C2-C3-O4-C5 147°; C3-O4-C5-C6 176°; O4-C5-C6-C7 -110°; C2-C3-S9-C10 65° | 0.054 |
| 3 | C1-C2-C3-O4 0°; C2-C3-O4-C5 104°; C3-O4-C5-C6 65°; O4-C5-C6-C7 -125°; C2-C3-S9-C10 69° | 0.115 |
| 4 | C1-C2-C3-O4 -2°; C2-C3-O4-C5 149°; C3-O4-C5-C6 -169°; O4-C5-C6-C7 -29°; C2-C3-S9-C10 63° | 0.177 |

N#COB(O[C@H](C#CF)[C@H](N)Cl)n1nnnc1F:

| conformer | shape | energy above the lowest (eV) |
| --- | --- | --- |
| 1 | C2-O3-B4-O5 -5°; O3-B4-O5-C6 -4°; B4-O5-C6-C7 -75°; O5-C6-C10-N11 54°; C6-C10-N11-H21 -61° | 0.000 |
| 2 | C2-O3-B4-O5 -13°; O3-B4-O5-C6 -10°; B4-O5-C6-C7 -141°; O5-C6-C10-N11 177°; C6-C10-N11-H21 -67° | 0.069 |
| 3 | C2-O3-B4-O5 -13°; O3-B4-O5-C6 -14°; B4-O5-C6-C7 -106°; O5-C6-C10-N11 -179°; C6-C10-N11-H21 -65° | 0.093 |

C#CC/N=C/CF:

| conformer | shape | energy above the lowest (eV) |
| --- | --- | --- |
| 1 | C2-C3-N4-C5 -116°; N4-C5-C6-F7 139° | 0.000 |
| 2 | C2-C3-N4-C5 117°; N4-C5-C6-F7 -1° | 0.094 |